# Calculated reaction energies (isolated molecules, 298.15 K, ±0.6 kcal/mol)

reaction: reaction enthalpy (kcal/mol), Gibbs energy of reaction (kcal/mol)
CSN1CCC(C(N)=O)C1 + chlorine (ClCl) ⇌ NC(=O)C1CCN(SCCl)C1 + hydrogen chloride (Cl): -27.3, -26.5
CSN1CCC(C(N)=O)C1 + water (O) ⇌ CSN1CCC(C(=O)O)C1 + ammonia (N): 3.2, 3.7
CSN1CCC(C)C1 + chlorine (ClCl) ⇌ CSN1CC(C)CC1Cl + hydrogen chloride (Cl): -36.4, -35.7
CSN1CCC(C)C1 + chlorine (ClCl) ⇌ CSN1CC(C)C(Cl)C1 + hydrogen chloride (Cl): -31.1, -29.9